Reaction enthalpies from bond strengths (computed, gas phase, 298.15 K, bond dissociation enthalpies in kcal/mol, machine-learned potential, ±0.6 kcal/mol)

CN(C)c1cnccc1-c1ccccc1 + F → Fc1ccccc1 + CN(C)c1cccnc1
Broken: C-C in CN(C)c1cnccc1-c1ccccc1 114.7, F-H in F 136.3
Formed: C-F in Fc1ccccc1 126.6, C-H in CN(C)c1cccnc1 110.7
ΔH = 251.0 - 237.3 = 13.7 kcal/mol